Tautomeric equilibria (computed, isolated molecules, 298.15 K, ±0.3 kcal/mol)

{"tautomer_a": "COCCC(C)=O", "tautomer_b": "C=C(O)CCOC", "delta_h_a_to_b_kcal_per_mol": 10.0, "delta_g_a_to_b_kcal_per_mol": 11.4, "b_at_equilibrium": "<1"}
{"tautomer_a": "COCCC(C)=O", "tautomer_b": "COCC=C(C)O", "delta_h_a_to_b_kcal_per_mol": 7.9, "delta_g_a_to_b_kcal_per_mol": 9.3, "b_at_equilibrium": "<1"}
{"tautomer_a": "NNc1ccccc1S", "tautomer_b": "NNC1=CC=CCC1=S", "delta_h_a_to_b_kcal_per_mol": 22.9, "delta_g_a_to_b_kcal_per_mol": 22.6, "b_at_equilibrium": "<1"}
{"tautomer_a": "NC(=O)C=CS", "tautomer_b": "N=C(O)C=CS", "delta_h_a_to_b_kcal_per_mol": 13.2, "delta_g_a_to_b_kcal_per_mol": 13.6, "b_at_equilibrium": "<1"}
{"tautomer_a": "NC(=O)C=CS", "tautomer_b": "N=C(O)CC=S", "delta_h_a_to_b_kcal_per_mol": 17.8, "delta_g_a_to_b_kcal_per_mol": 17.8, "b_at_equilibrium": "<1"}
{"tautomer_a": "NC(=O)C=CS", "tautomer_b": "NC(O)=CC=S", "delta_h_a_to_b_kcal_per_mol": 4.1, "delta_g_a_to_b_kcal_per_mol": 4.7, "b_at_equilibrium": "<1"}
{"tautomer_a": "NC(=O)C=CS", "tautomer_b": "NC(=O)CC=S", "delta_h_a_to_b_kcal_per_mol": 5.9, "delta_g_a_to_b_kcal_per_mol": 5.5, "b_at_equilibrium": "<1"}